Conformers (computed, isolated molecules, atoms numbered as in the SMILES, hydrogens last, from a machine-learned potential, ±0.1 kcal/mol)

Cc1ccc([C@H]2NC(=O)[C@H]2[N+](=O)[O-])cc1:

conformer	shape	relative energy (kcal/mol)
1	C4-C5-C6-N7 -24°; C8-C10-N11-O12 17°	0.00
2	C4-C5-C6-N7 -24°; C8-C10-N11-O12 -164°	0.01

C#Cc1ncncc1NC(=O)c1c([N+](=O)[O-])nnc2cnoc12:

conformer	shape	relative energy (kcal/mol)
1	C7-C8-N9-C10 -3°; C8-N9-C10-O11 0°; N9-C10-C12-C13 -174°; C12-C13-N14-O15 86°	0.00
2	C7-C8-N9-C10 -2°; C8-N9-C10-O11 -1°; N9-C10-C12-C13 -165°; C12-C13-N14-O15 -104°	0.02
3	C7-C8-N9-C10 9°; C8-N9-C10-O11 -2°; N9-C10-C12-C13 49°; C12-C13-N14-O15 -76°; hydrogen bond N9-H···O15 2.12 Å	1.28
4	C7-C8-N9-C10 -48°; C8-N9-C10-O11 175°; N9-C10-C12-C13 128°; C12-C13-N14-O15 -44°	2.82

Cc1cc(Cc2ccccc2)nc(N(C)C)c1:

conformer	shape	relative energy (kcal/mol)
1	C3-C4-C5-C6 90°; C4-C5-C6-C7 -118°; N12-C13-N14-C15 165°	0.00
2	C3-C4-C5-C6 -107°; C4-C5-C6-C7 -82°; N12-C13-N14-C15 -18°	0.01
3	C3-C4-C5-C6 -113°; C4-C5-C6-C7 -96°; N12-C13-N14-C15 -165°	0.15
4	C3-C4-C5-C6 45°; C4-C5-C6-C7 62°; N12-C13-N14-C15 164°	0.43
5	C3-C4-C5-C6 59°; C4-C5-C6-C7 -125°; N12-C13-N14-C15 -18°	0.50

OCC[C@H]1CC[C@@H]1/C=N\c1cnccn1:

conformer	shape	relative energy (kcal/mol)
1	H16-O1-C2-C3 62°; O1-C2-C3-C4 -92°; C2-C3-C4-C5 -70°; C6-C7-C8-N9 119°; C8-N9-C10-C11 -133°; hydrogen bond O1-H···N15 1.94 Å	0.00
2	H16-O1-C2-C3 178°; O1-C2-C3-C4 -58°; C2-C3-C4-C5 -165°; C6-C7-C8-N9 114°; C8-N9-C10-C11 130°	0.95
3	H16-O1-C2-C3 -173°; O1-C2-C3-C4 178°; C2-C3-C4-C5 -180°; C6-C7-C8-N9 129°; C8-N9-C10-C11 -123°	1.34
4	H16-O1-C2-C3 -64°; O1-C2-C3-C4 -59°; C2-C3-C4-C5 77°; C6-C7-C8-N9 140°; C8-N9-C10-C11 -123°	1.93

CC(=O)C[C@H](C)OC(=O)CC#N:

conformer	shape	relative energy (kcal/mol)
1	C1-C2-C4-C5 -153°; C2-C4-C5-C6 -177°; C4-C5-O7-C8 -150°; C5-O7-C8-O9 -6°; O7-C8-C10-C11 -21°	0.00
2	C1-C2-C4-C5 -166°; C2-C4-C5-C6 -175°; C4-C5-O7-C8 -152°; C5-O7-C8-O9 -5°; O7-C8-C10-C11 27°	0.01
3	C1-C2-C4-C5 174°; C2-C4-C5-C6 -72°; C4-C5-O7-C8 -78°; C5-O7-C8-O9 -2°; O7-C8-C10-C11 -55°	0.63
4	C1-C2-C4-C5 171°; C2-C4-C5-C6 -72°; C4-C5-O7-C8 -157°; C5-O7-C8-O9 0°; O7-C8-C10-C11 -30°	0.83
5	C1-C2-C4-C5 -168°; C2-C4-C5-C6 -175°; C4-C5-O7-C8 -151°; C5-O7-C8-O9 -7°; O7-C8-C10-C11 165°	0.84